Calculated positions (Å) and forces (eV/Å, ±0.009), distorted molecules. Atoms in the order of the SMILES, hydrogens last

CS/C=C\C=C\c1ccco1:

Energy above the relaxed shape: 0.943 eV

{"atoms": ["C", "S", "C", "C", "C", "C", "C", "C", "C", "C", "O", "H", "H", "H", "H", "H", "H", "H", "H", "H", "H"],
 "positions": [[-0.441, 2.863, 3.786], [-0.627, 2.209, 2.117], [-0.874, 0.523, 2.497], [-0.707, -0.485, 1.619], [-0.231, -0.33, 0.266], [-0.132, -1.362, -0.596], [0.391, -1.108, -2.003], [0.512, -2.188, -2.932], [1.026, -1.492, -4.069], [1.132, -0.194, -3.694], [0.724, -0.028, -2.408], [-0.353, 3.941, 3.689], [0.454, 2.471, 4.26], [-1.319, 2.632, 4.386], [-1.234, 0.32, 3.498], [-0.955, -1.486, 1.95], [0.065, 0.66, -0.061], [-0.424, -2.357, -0.285], [0.295, -3.238, -2.846], [1.28, -1.899, -5.031], [1.463, 0.694, -4.198]],
 "forces": [[-0.021, -0.004, -0.02], [0.0, 0.008, 0.009], [-0.014, -0.022, 0.001], [-0.006, 0.108, 0.074], [-0.091, -0.263, 0.136], [0.776, 1.645, -1.421], [-3.729, -11.509, 4.875], [0.33, 2.493, 0.369], [-0.126, -0.308, 0.179], [0.653, 0.816, -1.468], [2.149, 6.834, -2.693], [0.001, 0.011, 0.006], [0.015, -0.008, 0.009], [0.005, -0.001, -0.003], [0.002, 0.003, 0.009], [0.001, -0.022, 0.01], [-0.001, 0.024, 0.008], [0.125, -0.018, -0.392], [-0.081, 0.146, 0.305], [0.032, 0.093, -0.042], [-0.021, -0.027, 0.048]]}

C=C[C@H](C)N/C=C/[N+](=O)[O-]:

Energy above the relaxed shape: 0.380 eV

{"atoms": ["C", "C", "C", "C", "N", "C", "C", "N", "O", "O", "H", "H", "H", "H", "H", "H", "H", "H", "H", "H"],
 "positions": [[-0.039, -2.396, 0.179], [0.787, -1.37, 0.366], [0.894, -0.198, -0.569], [2.274, -0.126, -1.203], [0.638, 1.056, 0.118], [-0.578, 1.455, 0.539], [-1.735, 0.786, 0.366], [-2.947, 1.376, 0.845], [-3.975, 0.731, 0.656], [-2.914, 2.468, 1.408], [-0.707, -2.428, -0.672], [-0.073, -3.228, 0.866], [1.365, -1.348, 1.125], [0.14, -0.307, -1.355], [2.337, 0.714, -1.894], [2.485, -1.044, -1.747], [3.04, -0.008, -0.435], [1.424, 1.64, 0.339], [-0.62, 2.407, 1.049], [-1.877, -0.178, -0.086]],
 "forces": [[-0.057, 0.033, -0.101], [-3.871, -0.168, -5.042], [-0.084, -0.05, -0.115], [-0.003, 0.015, -0.028], [0.046, 0.013, 0.033], [-0.052, -0.028, -0.007], [0.014, 0.006, 0.002], [0.02, -0.015, -0.01], [-0.007, 0.009, 0.008], [-0.006, -0.001, -0.002], [-0.017, -0.027, -0.011], [0.011, 0.014, 0.002], [4.001, 0.151, 5.253], [0.006, 0.029, -0.011], [0.008, -0.015, 0.017], [-0.005, 0.008, 0.007], [0.008, 0.001, 0.003], [-0.018, -0.006, -0.008], [0.003, 0.022, 0.002], [0.007, 0.013, 0.006]]}

C#C[C@H](C=C)C[C@H](C=C)Oc1ccccc1:

Energy above the relaxed shape: 6.706 eV

{"atoms": ["C", "C", "C", "C", "C", "C", "C", "C", "C", "O", "C", "C", "C", "C", "C", "C", "H", "H", "H", "H", "H", "H", "H", "H", "H", "H", "H", "H", "H", "H", "H", "H"],
 "positions": [[-0.365, -0.223, 5.101], [-0.314, -0.023, 3.955], [-0.138, 0.167, 2.407], [-0.779, 1.547, 1.938], [-0.349, 2.466, 1.388], [-1.059, -0.898, 1.675], [-0.724, -0.772, 0.181], [-1.347, -1.946, -0.44], [-2.58, -1.743, -1.294], [0.745, -0.755, 0.072], [1.097, -0.424, -1.305], [2.464, -0.128, -1.279], [3.102, 0.439, -2.563], [2.308, 0.717, -3.596], [0.886, 0.743, -3.375], [0.409, 0.113, -2.236], [-0.372, -0.471, 6.125], [0.895, 0.078, 2.076], [-1.824, 1.777, 2.453], [-0.769, 3.378, 1.218], [0.611, 2.381, 1.046], [-0.431, -1.813, 1.898], [-2.088, -0.917, 1.857], [-1.178, 0.209, -0.014], [-0.962, -2.927, -0.502], [-2.944, -0.832, -1.372], [-3.071, -2.561, -1.765], [3.168, -0.728, -0.555], [4.112, 0.401, -2.637], [2.736, 1.042, -4.384], [0.255, 1.132, -4.341], [-0.643, 0.185, -2.141]],
 "forces": [[-0.187, -0.894, 4.324], [0.991, 1.312, -7.357], [-3.545, 1.449, 1.202], [-8.507, -12.428, 11.271], [6.784, 10.299, -7.275], [6.126, -1.009, 0.026], [0.09, -0.033, 2.004], [-5.868, 1.665, -5.384], [6.561, -4.271, 4.026], [-2.775, -0.161, -2.778], [6.155, -0.333, 7.385], [3.748, -1.463, -2.932], [-3.181, -3.021, 5.347], [-4.959, -0.477, 4.335], [1.319, -0.054, -3.51], [-5.515, 2.953, -4.854], [-0.106, 0.044, 0.315], [-0.177, -0.079, 0.273], [1.698, -1.324, -0.962], [-1.474, 2.11, -0.355], [2.671, 0.164, -1.227], [-1.713, 0.08, 0.42], [-1.223, -0.003, 0.598], [0.342, -0.305, -1.225], [0.787, -0.692, 0.601], [-1.725, 4.124, -0.404], [-0.168, -0.507, -0.132], [-1.5, 1.794, -1.123], [2.861, 0.19, -0.089], [2.362, 2.206, -5.683], [1.108, -1.074, 3.051], [-0.981, -0.262, 0.115]]}